# Bond strengths (calculated, isolated molecules, 298.15 K, some bonds left out, machine-learned potential, ±2 kJ/mol)

## CSC1NC1P(C)CF

bond: radicals formed | bond dissociation enthalpy (kJ/mol)
C-S: [CH3] (methyl radical) + CP(CF)C1NC1[S] | 295.5
C-P: C[P]C1NC1SC + [CH2]F | 301.9
C-P: CSC1NC1[P]CF + [CH3] (methyl radical) | 321.5
C-P: CSC1[CH]N1 + C[P]CF | 333.2
C-S: C[S] + CP(CF)C1[CH]N1 | 335.5
N-H: CSC1[N]C1P(C)CF + [H] (hydrogen atom) | 393.2
C-H: [CH2]SC1NC1P(C)CF + [H] (hydrogen atom) | 399.1
C-H: CSC1NC1P(C)[CH]F + [H] (hydrogen atom) | 407.7
C-H: CSC1N[C]1P(C)CF + [H] (hydrogen atom) | 413.8
C-H: CS[C]1NC1P(C)CF + [H] (hydrogen atom) | 414.3
C-H: [CH2]P(CF)C1NC1SC + [H] (hydrogen atom) | 417.4
C-F: [CH2]P(C)C1NC1SC + [F] (fluorine atom) | 441.1

## CSC1NCCC1CN

C-S: C[S] + NCC1[CH]NCC1 | 280.6
C-S: [CH3] (methyl radical) + NCC1CCNC1[S] | 307.0
C-C: CSC1[CH]CCN1 + [CH2]N | 334.9
C-N: [CH2]C1CCNC1SC + [NH2] (amino radical) | 362.5
C-H: CS[C]1NCCC1CN + [H] (hydrogen atom) | 365.4
C-H: CSC1N[CH]CC1CN + [H] (hydrogen atom) | 383.0
C-H: CSC1NCCC1[CH]N + [H] (hydrogen atom) | 383.0
N-H: CSC1[N]CCC1CN + [H] (hydrogen atom) | 386.1
C-H: [CH2]SC1NCCC1CN + [H] (hydrogen atom) | 392.7
C-H: CSC1NCC[C]1CN + [H] (hydrogen atom) | 396.7
C-H: CSC1NC[CH]C1CN + [H] (hydrogen atom) | 409.2
N-H: CSC1NCCC1C[NH] + [H] (hydrogen atom) | 420.6

## CSC1NCCC1Cl

C-S: C[S] + ClC1[CH]NCC1 | 259.9
C-S: [CH3] (methyl radical) + [S]C1NCCC1Cl | 307.6
C-Cl: CSC1[CH]CCN1 + [Cl] (chlorine atom) | 346.9
C-H: CS[C]1NCCC1Cl + [H] (hydrogen atom) | 355.0
C-H: CSC1N[CH]CC1Cl + [H] (hydrogen atom) | 387.1
N-H: CSC1[N]CCC1Cl + [H] (hydrogen atom) | 396.0
C-H: [CH2]SC1NCCC1Cl + [H] (hydrogen atom) | 396.2
C-H: CSC1NCC[C]1Cl + [H] (hydrogen atom) | 402.7
C-H: CSC1NC[CH]C1Cl + [H] (hydrogen atom) | 404.7

## CSC1NCCC1N

C-S: C[S] + NC1[CH]NCC1 | 280.9
C-S: [CH3] (methyl radical) + NC1CCNC1[S] | 304.7
C-N: CSC1[CH]CCN1 + [NH2] (amino radical) | 352.0
C-H: CS[C]1NCCC1N + [H] (hydrogen atom) | 364.5
C-H: CSC1NCC[C]1N + [H] (hydrogen atom) | 372.7
C-H: CSC1N[CH]CC1N + [H] (hydrogen atom) | 379.6
N-H: CSC1[N]CCC1N + [H] (hydrogen atom) | 388.6
C-H: [CH2]SC1NCCC1N + [H] (hydrogen atom) | 391.6
C-H: CSC1NC[CH]C1N + [H] (hydrogen atom) | 408.8
N-H: CSC1NCCC1[NH] + [H] (hydrogen atom) | 420.6

## CSC1NCCCS1

C-S: C[S] + [CH]1NCCCS1 | 262.7
C-S: [CH3] (methyl radical) + [S]C1NCCCS1 | 298.1
C-H: CS[C]1NCCCS1 + [H] (hydrogen atom) | 354.4
C-H: CSC1NCC[CH]S1 + [H] (hydrogen atom) | 384.6
N-H: CSC1[N]CCCS1 + [H] (hydrogen atom) | 394.7
C-H: [CH2]SC1NCCCS1 + [H] (hydrogen atom) | 397.2
C-H: CSC1NC[CH]CS1 + [H] (hydrogen atom) | 409.9

## CSC1OCCC(C(=O)c2nccc(NC=O)n2)S1

C-S: C[S] + O=CNc1ccnc(C(=O)C2CCO[CH]S2)n1 | 274.3
C-S: [CH3] (methyl radical) + O=CNc1ccnc(C(=O)C2CCOC([S])S2)n1 | 304.4
C-C: CSC1OCC[CH]S1 + O=[C]c1nccc(NC=O)n1 | 331.1
C-H: CSC1OCC[C](C(=O)c2nccc(NC=O)n2)S1 + [H] (hydrogen atom) | 347.8
C-H: CS[C]1OCCC(C(=O)c2nccc(NC=O)n2)S1 + [H] (hydrogen atom) | 374.3
C-N: CSC1OCCC(C(=O)c2nccc([NH])n2)S1 + [CH]=O (formyl radical) | 384.5
C-C: CSC1OCCC([C]=O)S1 + O=CNc1ccn[c]n1 | 389.3
C-H: CSC1OCCC(C(=O)c2nccc(N[C]=O)n2)S1 + [H] (hydrogen atom) | 397.1
C-H: [CH2]SC1OCCC(C(=O)c2nccc(NC=O)n2)S1 + [H] (hydrogen atom) | 398.4
C-H: CSC1O[CH]CC(C(=O)c2nccc(NC=O)n2)S1 + [H] (hydrogen atom) | 412.1
C-H: CSC1OC[CH]C(C(=O)c2nccc(NC=O)n2)S1 + [H] (hydrogen atom) | 420.2
C-H: CSC1OCCC(C(=O)c2n[c]cc(NC=O)n2)S1 + [H] (hydrogen atom) | 451.4
C-N: CSC1OCCC(C(=O)c2n[c]ccn2)S1 + [NH]C=O | 470.6
C-H: CSC1OCCC(C(=O)c2nc[c]c(NC=O)n2)S1 + [H] (hydrogen atom) | 482.9